Computed geometry (isolated molecules, Å, at the energy minimum)

33
C11H19NO2
C 0.79 -2.37 -0.84
H 3.01 0.85 1.64
C -0.59 -0.39 -0.44
C -1.15 1.57 -1.45
H -0.70 2.54 -1.68
H -1.93 -2.07 -0.57
C -1.37 -1.42 -1.26
H 2.66 -1.19 0.55
C -0.26 -2.21 -1.95
N -1.85 1.58 -0.17
O -0.97 0.58 1.83
H -0.83 2.64 1.81
C 0.58 -1.19 0.15
H 0.65 -3.32 -0.32
C -0.23 1.77 2.06
H 1.80 -2.38 -1.24
C -1.51 0.36 0.54
H 0.98 2.04 0.30
H 0.14 -1.61 -2.76
H 1.65 2.69 1.78
H -2.84 1.70 -0.27
H 2.17 0.07 -0.56
H 1.67 0.06 2.46
H -0.60 -3.16 -2.36
C 1.89 -0.43 0.37
H -2.09 -0.96 -1.94
C 1.96 0.56 1.53
H -1.82 1.29 -2.28
H -0.07 1.76 3.14
H 0.24 -1.57 1.11
O -0.11 0.64 -1.31
C 1.12 1.83 1.36
H -2.40 -0.24 0.75

Structure: C1CC[C@@H]2CCC[C@]23OCN[C@@H]3OC1

30
C10H19N
C 0.41 0.73 0.85
C 0.26 2.90 -0.26
H 0.52 -2.12 -1.37
C 0.43 -1.76 1.47
H -0.96 -3.06 -1.47
H -0.16 -0.10 2.72
C -0.55 0.14 -1.50
C -0.33 2.06 0.90
H 0.85 3.73 0.11
C -0.47 -2.25 -0.92
H 1.08 2.08 -2.14
H -2.05 -1.20 -1.64
N -1.27 -1.03 -1.03
H -0.52 3.32 -0.88
H -0.23 2.55 1.86
H -1.32 -2.89 0.93
C 0.66 0.52 -0.65
H 2.19 2.03 -0.79
H 0.20 -3.68 0.53
H 1.41 0.89 1.28
H 0.50 -2.27 2.44
H 1.45 -0.22 -0.81
C -0.31 -2.71 0.53
C 1.14 1.91 -1.07
H -0.19 0.03 -2.53
H -1.29 -0.46 1.43
H -1.26 0.98 -1.50
H -1.40 1.89 0.74
C -0.23 -0.39 1.66
H 1.46 -1.63 1.13

Structure: C1CC[C@@H]2CCC[C@@H]2CNC1

29
C10H18O
H -1.35 1.43 -1.94
H 2.24 -1.97 -0.05
C -0.79 0.92 0.07
C 1.35 -0.28 0.91
C -1.08 -2.38 0.89
C 0.17 -2.44 0.04
H -1.89 -2.91 0.38
H 0.39 -3.50 -0.14
C 0.68 0.55 -0.18
H 0.83 -0.09 1.85
H 0.51 2.78 -2.25
H -0.82 1.41 1.05
H -0.03 -2.01 -0.94
O -1.50 -1.07 1.23
C -1.09 1.95 -1.01
H -0.91 -2.88 1.85
C 1.42 -1.79 0.64
H -1.92 2.60 -0.76
C 0.24 2.73 -1.19
H 1.45 2.40 0.59
C -1.79 -0.22 0.13
H 0.15 3.75 -0.83
H -2.79 0.18 0.27
C 1.29 1.94 -0.39
H -1.78 -0.78 -0.81
H 2.26 1.89 -0.89
H 0.73 0.02 -1.14
H 2.37 0.08 1.05
H 1.68 -2.30 1.57

Structure: C1CC[C@@H]2CCC[C@H]2COC1

29
C10H18S
C 1.18 1.71 0.63
H -1.79 -2.40 -0.40
C -1.72 0.03 -0.03
H 1.12 3.42 -0.69
H 0.46 3.71 0.92
H 0.79 -3.39 0.85
C -0.89 2.74 -0.44
H 2.25 0.46 -0.78
C 1.23 0.57 -0.39
H -1.41 3.69 -0.55
H -0.87 2.28 -1.43
H 0.61 0.79 -1.26
C -0.69 -0.87 0.67
H -1.54 -2.81 1.28
C 0.98 -1.96 -0.74
H 0.63 1.38 1.51
H -0.75 -0.65 1.74
H 0.51 -1.75 -1.71
H 2.03 -2.19 -0.92
S -1.98 1.72 0.59
H -1.55 0.08 -1.10
H 2.19 1.95 0.98
H 0.02 -3.94 -0.64
C 0.79 -0.76 0.20
H 1.41 -0.95 1.08
C -1.07 -2.35 0.42
C 0.22 -3.06 -0.02
H -2.70 -0.42 0.11
C 0.51 2.97 0.11

Structure: C1CC[C@@H]2CCC[C@@H]2CSC1

29
C10H18S
H 3.09 0.67 0.05
H 1.06 0.63 -2.66
H 0.06 1.07 2.13
C -2.33 -0.05 -1.23
H -1.13 2.04 0.21
H 1.84 -0.43 2.11
C 1.00 0.41 -0.52
H -3.49 1.39 -0.17
H -1.09 -0.25 2.23
H 2.90 -0.16 -1.49
C 2.46 -1.38 0.28
C -1.63 1.33 0.87
C -2.74 0.64 0.08
S -1.21 0.90 -2.29
H -2.11 1.92 1.65
C 1.42 -1.11 1.36
H 3.44 -1.65 0.68
C -0.59 0.43 1.53
H 0.95 1.48 -0.31
H -3.24 -0.10 0.71
C 0.41 0.18 -1.91
H 0.37 -0.90 -2.12
H -3.23 -0.21 -1.84
H 2.13 -2.19 -0.36
H -1.89 -1.03 -1.07
C 2.48 -0.06 -0.49
H -0.31 -1.17 0.13
H 1.07 -2.00 1.87
C 0.29 -0.39 0.60

Structure: C1CC[C@@H]2CCC[C@H]2CSC1

27
C9H17N
H -0.89 1.26 -2.68
H 2.59 -2.53 0.75
H -2.48 0.37 0.59
H -1.31 -1.16 -1.18
H 3.27 -1.02 0.20
C -1.37 0.77 -1.83
C -1.48 1.80 -0.70
H -0.56 2.37 -0.63
C -1.79 1.21 0.68
H -2.37 0.49 -2.16
H 0.17 1.62 1.44
C 0.17 -0.44 0.84
C 1.53 -0.75 1.48
H 0.84 -2.48 -0.85
H -0.49 -1.31 0.97
H 2.03 0.19 1.73
H -2.26 2.51 -0.98
C 2.33 -1.53 0.42
H 1.42 -1.30 2.42
C 0.48 -0.39 -0.66
C -0.53 0.78 1.43
H 1.99 -1.52 -1.77
H -2.30 1.97 1.28
H -0.78 0.57 2.47
H 1.02 0.54 -0.89
N -0.66 -0.47 -1.55
C 1.44 -1.57 -0.83

Structure: C1CC[C@@H]2CCC[C@H]2NC1